# Geometry, calculated (gas phase, Å, at the energy minimum)

24
C7H13N3O
O 1.5990 0.9200 0.5416
N 2.6909 -2.6009 2.4569
N 0.7580 0.2475 2.5540
H 0.1863 -1.4598 -0.7215
H -2.1476 -0.6485 -1.1014
N -0.6468 0.6306 0.7588
H 0.0197 -0.3292 2.9221
H 2.1584 0.0396 4.0807
H 2.7894 0.5644 2.5134
C -0.9709 1.0557 -0.5891
C -1.3039 -0.0980 -1.5309
H -2.5905 1.1267 -2.7870
C -1.7278 0.4663 -2.8805
H -0.1042 1.5980 -0.9655
H -0.9116 1.0391 -3.3245
C 0.6330 0.6148 1.2143
H -1.9874 -0.3337 -3.5724
C 2.4507 -1.4939 2.6880
C -0.1246 -1.0483 -1.6807
C 2.0854 -0.1012 3.0048
H 0.7318 -0.5262 -2.1091
H -1.8102 1.7516 -0.5416
H -1.3941 0.4643 1.4067
H -0.3830 -1.8790 -2.3370

Structure: CC(C)CNC(=O)NCC#N

17
C4H8O4S
C -0.0294 -0.6014 1.6255
H -0.7528 -0.5213 2.4344
C 1.2492 -0.9218 -1.2893
H 2.0174 -0.8041 -2.0503
H 0.2972 -1.1949 -1.7340
O 2.2914 0.9124 0.2279
O -1.8749 -0.6222 -0.7081
S 1.1094 0.6710 -0.5451
H -0.1650 -1.5670 1.1441
H -3.0808 1.3207 -0.6024
H -0.2165 1.5043 1.1167
O 0.6957 1.6046 -1.5500
C -1.5431 0.3800 -0.1292
H 0.9715 -0.5360 2.0456
O -2.2892 1.4889 -0.0742
H 1.5665 -1.6423 -0.5421
C -0.2465 0.5290 0.6305

Structure: C[C@H](C(=O)O)S(C)(=O)=O

35
C10H15N5O5
H 0.3449 -2.5226 -0.3446
H -0.5630 -1.0275 -1.8785
H -0.0033 -2.9480 2.0967
H -2.3396 2.2531 -2.2309
H -0.3088 1.9008 -1.1985
H -1.7440 0.2625 1.5109
H -2.2474 -2.1579 2.3486
O 1.5413 3.4378 -0.0736
C -0.6519 -0.2346 -1.1340
N 1.8921 4.0215 -1.3252
O 2.4651 -1.7832 1.8409
O -2.6636 0.9634 -0.8259
N 2.7024 1.9987 -1.2408
O 0.5734 0.6182 0.7876
C 1.8246 1.2524 0.9745
H 2.6496 0.5425 1.0085
C 0.5925 -1.7914 0.4230
H 0.0410 -1.2218 2.4002
C 2.0729 2.2269 -0.1303
H -2.0490 -2.6634 0.6895
H -2.6393 -1.0708 -1.0732
N -2.1082 1.2699 -2.1306
C -1.7505 -1.8992 1.4138
H -3.3149 -0.4452 1.1679
H -0.1174 1.1067 -2.7912
H 1.4427 -0.2955 -0.8496
C -0.2487 -1.9745 1.6702
C -2.2480 -0.5296 0.9582
H 1.7665 1.7791 1.9230
N 2.5498 3.1696 -1.9555
C -0.6780 1.1125 -1.8586
C 0.5545 -0.3924 -0.2159
N 2.0387 -2.0881 0.7361
O 2.7074 -2.5707 -0.1644
C -2.0837 -0.2991 -0.5285

Structure: O=[N+]([O-])[C@H]1CCC[C@H]2ONC[C@H]2[C@H]1OCc1nnno1

35
C10H15N5O5
O 2.0976 -3.2567 0.4644
O 0.0579 -1.2574 1.3740
H -1.5445 3.6721 -0.6293
H -0.0875 -2.5931 -1.1557
C -0.7282 1.9364 -1.5900
O -0.3633 0.0554 -2.9602
N -0.6714 0.8330 2.7960
H 1.2478 -2.1296 2.7422
C -1.1023 0.4896 -1.8263
H 1.7830 -0.5046 2.2696
C -0.1375 -0.0849 0.5722
C 1.3539 -1.4373 1.9100
C 2.2819 -2.0186 0.8952
H -2.5945 2.2779 -0.5653
O 0.4729 1.1772 3.0663
N 3.2775 -1.4216 0.3172
N -0.4221 -1.3886 -2.8458
H 1.1261 -1.2993 -1.3968
H 0.0021 2.6725 1.0036
N 3.1161 -3.4310 -0.5144
N 3.7647 -2.3663 -0.5632
H 0.3396 2.0164 -1.3741
H -1.6217 2.8894 1.6374
C -1.0651 0.8603 1.3448
H -0.8962 2.4585 -2.5321
C 0.0675 -1.5679 -1.4806
C -1.5500 2.5919 -0.4854
C -1.0278 2.3220 0.9186
C -0.7940 -0.5587 -0.7177
H -2.0783 0.4626 1.3396
O -1.5135 0.5003 3.6091
H 0.2811 -1.6840 -3.5158
H 0.8240 0.4004 0.3833
H -2.1698 0.4297 -2.0625
H -1.7261 -1.0461 -0.4281

Structure: O=[N+]([O-])[C@H]1CCC[C@H]2ONC[C@H]2[C@@H]1OCc1nnno1

35
C10H15N5O5
H 1.3238 -0.5099 -3.3828
C 0.0847 -0.0339 0.4763
O 3.3608 1.1712 3.1153
H 0.6000 -0.7915 1.0730
H -0.9149 -2.0769 -0.9722
O 0.6215 1.2592 0.7542
C -2.8777 -0.1686 -1.2443
N 4.4826 -0.0275 1.7235
C 2.6264 0.9128 2.0471
N -1.5507 0.3779 2.2431
C 1.2289 1.4456 2.0054
H -2.3444 -1.3800 -2.9369
C -1.8663 -0.6511 -2.2822
C -0.6288 -1.2846 -1.6732
H -1.7934 1.5816 -0.5100
H -1.7251 -1.1212 0.8586
O -1.2015 -0.4288 3.0975
H -1.5442 0.1829 -2.9113
C -1.4187 -0.0776 0.8138
H 2.4548 -0.0470 -1.4227
N 3.2380 0.1915 1.1626
O -1.9213 1.5157 2.4693
H 1.2635 2.5188 2.1839
N 4.6029 0.5114 2.8372
H -3.1586 1.0984 0.4617
C 1.6734 -0.8008 -1.4188
H -3.3629 -1.0360 -0.7876
N 1.4570 -1.3084 -2.7637
H -3.6644 0.3839 -1.7585
C -2.3240 0.7122 -0.1202
O 0.1584 -1.9243 -2.6949
H 0.1543 0.7015 -1.4925
H 1.9843 -1.6229 -0.7747
H 0.6780 0.9940 2.8329
C 0.3032 -0.2676 -1.0087

Structure: O=[N+]([O-])[C@H]1CCC[C@H]2ONC[C@@H]2[C@H]1OCc1nnno1